# Enthalpies of homolysis (computed, isolated molecules, 298.15 K, some bonds left out, ±0.5 kcal/mol)

## CC(Br)CN(C)C

| bond | radicals formed | enthalpy of homolysis (kcal/mol) |
| --- | --- | --- |
| C-C | methyl radical, [CH3] + CN(C)C[CH]Br | 89.8 |
| C-Br | C[CH]CN(C)C + bromine atom, [Br] | 70.8 |
| C-C | C[CH]Br + [CH2]N(C)C | 80.5 |
| C-N | [CH2]C(C)Br + C[N]C | 77.0 |
| C-N | C[N]CC(C)Br + methyl radical, [CH3] | 77.5 |
| C-H | [CH2]C(Br)CN(C)C + hydrogen atom, [H] | 100.0 |
| C-H | C[C](Br)CN(C)C + hydrogen atom, [H] | 96.6 |
| C-H | [CH2]N(C)CC(C)Br + hydrogen atom, [H] | 92.8 |

## CC(Br)CS(C)(=O)=O

| bond | radicals formed | enthalpy of homolysis (kcal/mol) |
| --- | --- | --- |
| C-C | methyl radical, [CH3] + CS(=O)(=O)C[CH]Br | 87.7 |
| C-Br | C[CH]CS(C)(=O)=O + bromine atom, [Br] | 67.3 |
| C-C | C[CH]Br + [CH2]S(C)(=O)=O | 90.3 |
| C-S | [CH2]C(C)Br + C[S](=O)=O | 68.1 |
| C-S | CC(Br)C[S](=O)=O + methyl radical, [CH3] | 71.6 |
| C-H | [CH2]C(Br)CS(C)(=O)=O + hydrogen atom, [H] | 100.2 |
| C-H | C[C](Br)CS(C)(=O)=O + hydrogen atom, [H] | 94.4 |
| C-H | CC(Br)[CH]S(C)(=O)=O + hydrogen atom, [H] | 97.6 |
| C-H | [CH2]S(=O)(=O)CC(C)Br + hydrogen atom, [H] | 104.8 |

## CC(Br)C[N+](=O)[O-]

| bond | radicals formed | enthalpy of homolysis (kcal/mol) |
| --- | --- | --- |
| C-C | methyl radical, [CH3] + O=[N+]([O-])C[CH]Br | 90.2 |
| C-Br | C[CH]C[N+](=O)[O-] + bromine atom, [Br] | 68.9 |
| C-C | C[CH]Br + [CH2][N+](=O)[O-] | 88.1 |
| C-H | [CH2]C(Br)C[N+](=O)[O-] + hydrogen atom, [H] | 100.4 |
| C-H | C[C](Br)C[N+](=O)[O-] + hydrogen atom, [H] | 97.1 |
| C-H | CC(Br)[CH][N+](=O)[O-] + hydrogen atom, [H] | 96.5 |
| C-N | [CH2]C(C)Br + O=[N+][O-] | 57.8 |

## CC(C#N)CC(C)(C)C

| bond | radicals formed | enthalpy of homolysis (kcal/mol) |
| --- | --- | --- |
| C-C | methyl radical, [CH3] + CC(C)(C)C[CH]C#N | 80.1 |
| C-C | C[CH]CC(C)(C)C + [C]#N | 118.4 |
| C-C | C[CH]C#N + [CH2]C(C)(C)C | 80.3 |
| C-C | [CH2]C(C)C#N + tert-butyl radical, C[C](C)C | 86.8 |
| C-C | C[C](C)CC(C)C#N + methyl radical, [CH3] | 85.4 |
| C-H | [CH2]C(C#N)CC(C)(C)C + hydrogen atom, [H] | 103.0 |
| C-H | C[C](C#N)CC(C)(C)C + hydrogen atom, [H] | 88.4 |
| C-H | CC(C#N)[CH]C(C)(C)C + hydrogen atom, [H] | 99.6 |
| C-H | [CH2]C(C)(C)CC(C)C#N + hydrogen atom, [H] | 101.7 |

## CC(C#N)CC(F)(F)F

| bond | radicals formed | enthalpy of homolysis (kcal/mol) |
| --- | --- | --- |
| C-C | methyl radical, [CH3] + N#C[CH]CC(F)(F)F | 82.3 |
| C-C | C[CH]CC(F)(F)F + [C]#N | 116.5 |
| C-C | C[CH]C#N + [CH2]C(F)(F)F | 81.7 |
| C-C | [CH2]C(C)C#N + F[C](F)F | 99.8 |
| C-F | CC(C#N)C[C](F)F + fluorine atom, [F] | 126.4 |
| C-H | [CH2]C(C#N)CC(F)(F)F + hydrogen atom, [H] | 103.5 |
| C-H | C[C](C#N)CC(F)(F)F + hydrogen atom, [H] | 90.1 |
| C-H | CC(C#N)[CH]C(F)(F)F + hydrogen atom, [H] | 102.9 |

## CC(C#N)CC(N)=O

| bond | radicals formed | enthalpy of homolysis (kcal/mol) |
| --- | --- | --- |
| C-C | methyl radical, [CH3] + N#C[CH]CC(N)=O | 82.8 |
| C-C | C[CH]CC(N)=O + [C]#N | 119.5 |
| C-C | C[CH]C#N + [CH2]C(N)=O | 78.4 |
| C-C | [CH2]C(C)C#N + N[C]=O | 88.9 |
| C-N | CC(C#N)C[C]=O + amino radical, [NH2] | 100.1 |
| C-H | [CH2]C(C#N)CC(N)=O + hydrogen atom, [H] | 103.1 |
| C-H | C[C](C#N)CC(N)=O + hydrogen atom, [H] | 90.6 |
| C-H | CC(C#N)[CH]C(N)=O + hydrogen atom, [H] | 96.1 |
| N-H | CC(C#N)CC([NH])=O + hydrogen atom, [H] | 113.1 |

## CC(C#N)CC1CC1

| bond | radicals formed | enthalpy of homolysis (kcal/mol) |
| --- | --- | --- |
| C-C | methyl radical, [CH3] + N#C[CH]CC1CC1 | 82.6 |
| C-C | C[CH]CC1CC1 + [C]#N | 120.3 |
| C-C | C[CH]C#N + [CH2]C1CC1 | 79.2 |
| C-C | [CH2]C(C)C#N + [CH]1CC1 | 100.6 |
| C-H | [CH2]C(C#N)CC1CC1 + hydrogen atom, [H] | 103.0 |
| C-H | C[C](C#N)CC1CC1 + hydrogen atom, [H] | 90.7 |
| C-H | CC(C#N)[CH]C1CC1 + hydrogen atom, [H] | 98.6 |
| C-H | CC(C#N)C[C]1CC1 + hydrogen atom, [H] | 106.6 |
| C-H | CC(C#N)CC1[CH]C1 + hydrogen atom, [H] | 109.2 |

## CC(C#N)CN(C)C

| bond | radicals formed | enthalpy of homolysis (kcal/mol) |
| --- | --- | --- |
| C-C | methyl radical, [CH3] + CN(C)C[CH]C#N | 81.9 |
| C-C | C[CH]CN(C)C + [C]#N | 119.0 |
| C-C | C[CH]C#N + [CH2]N(C)C | 72.8 |
| C-N | [CH2]C(C)C#N + C[N]C | 80.6 |
| C-N | C[N]CC(C)C#N + methyl radical, [CH3] | 77.5 |
| C-H | [CH2]C(C#N)CN(C)C + hydrogen atom, [H] | 102.9 |
| C-H | C[C](C#N)CN(C)C + hydrogen atom, [H] | 89.4 |
| C-H | CC(C#N)[CH]N(C)C + hydrogen atom, [H] | 92.0 |
| C-H | [CH2]N(C)CC(C)C#N + hydrogen atom, [H] | 93.2 |